# Proton affinities (calculated, gas phase, 298.15 K, machine-learned potential, ±2 kJ/mol)

## O=[N+]([O-])c1ccc(-c2ccccc2)nc1

ion formed	atom	proton affinity (kJ/mol)
O=[N+]([O-])c1ccc(-c2ccccc2)[nH+]c1	N	905

## O=[N+]([O-])c1ccc(C(F)(F)F)cn1

ion formed	atom	proton affinity (kJ/mol)
O=[N+]([O-])c1ccc(C(F)(F)F)c[nH+]1	N	838

## O=[N+]([O-])c1ccc(C2CC2)cn1

ion formed	atom	proton affinity (kJ/mol)
O=[N+]([O-])c1ccc(C2CC2)c[nH+]1	N	897